# Computed conformers (gas phase, atoms numbered as in the SMILES, hydrogens last, ±0.004 eV)

## O=C[C@H]1CCC[C@H]2NCC[C@H]12

conformer: shape | relative energy (eV)
1: O1-C2-C3-C4 122°; C2 on C3 equatorial; N8 on C7 equatorial; C10 on C11 equatorial | 0.000
2: O1-C2-C3-C4 -121° | 0.207
3: O1-C2-C3-C4 130° | 0.253

## O=C[C@H]1CCCC[C@@H]1C(=O)Cc1cc(C(F)F)cc2nccnc12

1: O1-C2-C3-C4 -123°; C7-C8-C9-O10 -81°; C8-C9-C11-C12 -163°; C9-C11-C12-C13 -105°; C13-C14-C15-F16 -173°; C2 on C3 equatorial; C9 on C8 equatorial | 0.000
2: O1-C2-C3-C4 -123°; C7-C8-C9-O10 -79°; C8-C9-C11-C12 -164°; C9-C11-C12-C13 -107°; C13-C14-C15-F16 173°; C2 on C3 equatorial; C9 on C8 equatorial | 0.017
3: O1-C2-C3-C4 -125°; C7-C8-C9-O10 -75°; C8-C9-C11-C12 -72°; C9-C11-C12-C13 -81°; C13-C14-C15-F16 -171°; C2 on C3 equatorial; C9 on C8 equatorial | 0.042
4: O1-C2-C3-C4 -125°; C7-C8-C9-O10 -74°; C8-C9-C11-C12 -77°; C9-C11-C12-C13 -83°; C13-C14-C15-F16 -55°; C2 on C3 equatorial; C9 on C8 equatorial | 0.043
5: O1-C2-C3-C4 -132°; C7-C8-C9-O10 -106°; C8-C9-C11-C12 -157°; C9-C11-C12-C13 -109°; C13-C14-C15-F16 -51°; C2 on C3 axial; C9 on C8 axial | 0.100

## O=C[C@H]1CCCC[C@H]1C(=O)OC1CCCC1

1: O1-C2-C3-C4 -129°; C7-C8-C9-O10 167°; C8-C9-O11-C12 175°; C9-O11-C12-C13 -78°; C2 on C3 axial; C9 on C8 equatorial | 0.000
2: O1-C2-C3-C4 -131°; C7-C8-C9-O10 -21°; C8-C9-O11-C12 -180°; C9-O11-C12-C13 -168°; C2 on C3 axial; C9 on C8 equatorial | 0.066
3: O1-C2-C3-C4 -162°; C7-C8-C9-O10 119°; C8-C9-O11-C12 180°; C9-O11-C12-C13 164°; C2 on C3 equatorial; C9 on C8 axial | 0.070
4: O1-C2-C3-C4 -150°; C7-C8-C9-O10 -62°; C8-C9-O11-C12 175°; C9-O11-C12-C13 -77°; C2 on C3 equatorial; C9 on C8 axial | 0.119
5: O1-C2-C3-C4 -133°; C7-C8-C9-O10 -18°; C8-C9-O11-C12 -178°; C9-O11-C12-C13 55°; C2 on C3 axial; C9 on C8 equatorial | 0.125

## O=C[C@H]1CCCC[C@@H]1C(=O)OC1CCCC1

1: O1-C2-C3-C4 -134°; C7-C8-C9-O10 -132°; C8-C9-O11-C12 -178°; C9-O11-C12-C13 -168°; C2 on C3 axial; C9 on C8 axial | 0.000
2: O1-C2-C3-C4 -117°; C7-C8-C9-O10 -94°; C8-C9-O11-C12 -180°; C9-O11-C12-C13 162°; C2 on C3 equatorial; C9 on C8 equatorial | 0.001
3: O1-C2-C3-C4 -134°; C7-C8-C9-O10 -134°; C8-C9-O11-C12 177°; C9-O11-C12-C13 168°; C2 on C3 axial; C9 on C8 axial | 0.017
4: O1-C2-C3-C4 1°; C7-C8-C9-O10 -88°; C8-C9-O11-C12 -176°; C9-O11-C12-C13 76°; C2 on C3 equatorial; C9 on C8 equatorial | 0.020
5: O1-C2-C3-C4 8°; C7-C8-C9-O10 -136°; C8-C9-O11-C12 -179°; C9-O11-C12-C13 -168°; C2 on C3 axial; C9 on C8 axial | 0.034